# Conformers of CC(=O)C[C@H]1C[C@H]1Oc1ccccc1 (computed, isolated molecules, atoms numbered as in the SMILES, hydrogens last, ±0.4 kJ/mol)

conformer: shape | ΔE (kJ/mol)
- 1: C1-C2-C4-C5 152°; C2-C4-C5-C6 -167°; C6-C7-O8-C9 148°; C7-O8-C9-C10 -174° | 0.0
- 2: C1-C2-C4-C5 -172°; C2-C4-C5-C6 85°; C6-C7-O8-C9 153°; C7-O8-C9-C10 176° | 8.4
- 3: C1-C2-C4-C5 164°; C2-C4-C5-C6 -152°; C6-C7-O8-C9 -81°; C7-O8-C9-C10 1° | 9.3
- 4: C1-C2-C4-C5 -172°; C2-C4-C5-C6 89°; C6-C7-O8-C9 -81°; C7-O8-C9-C10 -179° | 10.7